Isomers, computed (isolated molecules, 298.15 K, from a machine-learned potential, ±0.014 eV)

C14H17BBrN3O4:

| isomer | enthalpy above the lowest of these (eV) |
| --- | --- |
| C[C@H](B(O)O)[C@](C)(CBr)COC(=O)c1ccc2nncnc2c1 | 0.099 |
| C[C@H](B(O)O)[C@@](C)(CBr)COC(=O)c1ccc2nncnc2c1 | 0.000 |

C8H15NS:

| isomer | enthalpy above the lowest of these (eV) |
| --- | --- |
| N[C@H]1C[C@H]2CCCC[C@H]2S1 | 0.038 |
| N[C@H]1C[C@@H]2CCCC[C@H]2S1 | 0.010 |
| N[C@H]1C[C@@H]2CCCC[C@@H]2S1 | 0.009 |
| N[C@H]1C[C@H]2CCCC[C@@H]2S1 | 0.000 |

C15H25N3O5S:

| isomer | enthalpy above the lowest of these (eV) |
| --- | --- |
| CN[C@]12SC[C@H](C)C[C@H]1C[C@@](C(C)=O)([N+](=O)[O-])[C@@H](C(N)=O)[C@@H]2OC | 0.269 |
| CN[C@]12SC[C@H](C)C[C@@H]1C[C@@](C(C)=O)([N+](=O)[O-])[C@H](C(N)=O)[C@H]2OC | 0.100 |
| CN[C@]12SC[C@H](C)C[C@@H]1C[C@](C(C)=O)([N+](=O)[O-])[C@H](C(N)=O)[C@@H]2OC | 0.074 |
| CN[C@]12SC[C@H](C)C[C@H]1C[C@](C(C)=O)([N+](=O)[O-])[C@@H](C(N)=O)[C@H]2OC | 0.000 |

C7H8N2O3:

| isomer | enthalpy above the lowest of these (eV) |
| --- | --- |
| N#CC[C@H]1COC(=O)[C@H]1C(N)=O | 0.071 |
| N#CC[C@H]1COC(=O)[C@@H]1C(N)=O | 0.000 |

C14H24N6O2S:

| isomer | enthalpy above the lowest of these (eV) |
| --- | --- |
| C[C@H]1OCN[C@H](NC(=O)C2CCSCC2)C[C@H]1Cc1nn[nH]n1 | 0.223 |
| C[C@H]1OCN[C@@H](NC(=O)C2CCSCC2)C[C@H]1Cc1nn[nH]n1 | 0.206 |
| C[C@H]1OCN[C@@H](NC(=O)C2CCSCC2)C[C@@H]1Cc1nn[nH]n1 | 0.005 |
| C[C@H]1OCN[C@H](NC(=O)C2CCSCC2)C[C@@H]1Cc1nn[nH]n1 | 0.000 |

C15H16ClN3S:

| isomer | enthalpy above the lowest of these (eV) |
| --- | --- |
| Sc1ccc(C[C@H]2C[C@H]2NCc2cccnn2)cc1Cl | 0.082 |
| Sc1ccc(C[C@H]2C[C@@H]2NCc2cccnn2)cc1Cl | 0.000 |